Calculated geometry (gas phase, Å, at the energy minimum)

28
C12H14OS
H 0.6495 1.0397 0.9487
H -1.1600 -0.5875 2.7809
H 2.1961 -2.8197 2.6569
C -0.8882 -1.3848 0.7916
O 1.0207 -2.6941 0.0401
C 0.5172 0.3551 1.7875
H -2.4944 -0.8844 -0.5453
C 0.5822 -1.7880 0.7067
S 1.6671 -1.7008 3.1672
C -0.7563 0.1422 -1.2412
H -1.2647 -1.9360 -1.2437
H 2.0685 1.0150 -2.9173
C -1.3212 1.4125 -1.1262
H 0.9092 -0.9672 -2.0176
H 0.7532 0.8949 2.7034
C 0.4681 0.0144 -1.9022
C 1.4176 -0.8575 1.5706
H 1.0692 3.2661 -2.6566
H -2.2814 1.5256 -0.6388
H -1.6456 0.5410 1.5210
C -1.4196 -1.0565 -0.6175
C 0.5603 2.3969 -2.2648
H -1.1212 3.5097 -1.5273
C -0.6688 2.5333 -1.6291
C -0.9116 -0.2176 1.7871
H 2.3780 -0.6384 1.1126
C 1.1225 1.1324 -2.4077
H -1.4463 -2.2460 1.1609
SMILES: O=C1[C@H](Cc2ccccc2)CC[C@H]1S

28
C12H14OS
O 2.6562 -0.5199 -0.3699
C -2.7518 -1.2357 0.8627
H -3.1647 -3.1371 -0.0462
C 0.8448 2.3358 -1.5002
H -0.7777 -3.7804 -0.1774
C 1.1706 1.1591 0.5810
C 0.1582 2.0317 -0.1609
H 1.9377 1.8132 1.0147
H 1.5035 -0.3166 2.0860
C -1.0585 -2.8225 0.2378
S 0.3162 -0.0770 -2.6524
H 0.1529 2.6782 -2.2677
C -0.4152 -0.7144 1.2398
H -0.7591 1.4699 -0.3361
H 1.6044 3.1087 -1.3670
H 1.0163 -1.2057 -2.4858
H 0.2685 0.8648 2.5050
H 2.4078 1.1307 -2.5134
C -1.7649 -0.3717 1.3244
H 0.9690 -2.2337 0.6328
C 0.6530 0.2429 1.6951
H -0.0946 2.9363 0.3892
C -0.0743 -1.9546 0.6973
C 1.9008 0.4090 -0.5258
C 1.5382 1.0249 -1.8707
C -2.3997 -2.4634 0.3133
H -3.7924 -0.9520 0.9349
H -2.0453 0.5796 1.7596
SMILES: O=C1[C@H](Cc2ccccc2)CC[C@@H]1S

16
C5H8OS2
H 0.3445 2.2382 -1.9392
H -1.8286 0.8747 -1.0743
H -0.0848 -2.0081 0.1413
C 0.2443 -0.2493 1.3369
S 0.0113 2.3818 -0.6507
H 0.1574 -0.8368 2.2476
H 1.0438 0.4798 1.4694
C -1.0651 0.4615 0.9640
S 2.2677 -1.5781 -0.0726
H -1.9084 -0.2221 1.0744
C 0.0073 -0.2860 -1.0615
H 2.1797 -1.8181 -1.3878
C 0.5361 -1.1073 0.1090
O 0.2553 -0.4754 -2.2244
C -0.8992 0.8105 -0.5153
H -1.2615 1.3347 1.5832
SMILES: O=C1[C@@H](S)CC[C@H]1S

27
C11H11NO3S
C -0.3334 -2.7890 -1.6959
C 0.2321 -0.5886 -0.1163
S 0.7903 4.5680 0.8574
H -0.6468 2.7235 3.0758
H -1.1490 3.1520 0.7441
H 0.0916 0.1777 2.8186
O -1.5001 -4.7256 -2.1430
C 0.6543 -1.9056 -2.1047
C 0.4175 1.9569 -0.0160
H -1.2957 -1.3619 1.1878
H 1.1836 -2.0846 -3.0270
C -1.0409 -2.6096 -0.5205
C 0.5596 0.6163 0.7211
C 0.9343 -0.8082 -1.3062
H 1.6946 -0.1059 -1.6135
H 1.6277 0.5790 0.9738
O 0.0031 -4.0904 -3.5675
H 0.7821 4.6037 -0.4816
H -1.7953 -3.3254 -0.2355
H -1.2855 0.6945 1.8449
C -0.7507 -1.5012 0.2660
C 0.0416 2.3207 2.3374
C -0.0914 2.9980 0.9763
O 0.6690 2.1675 -1.1728
H 1.0584 2.4505 2.7127
N -0.6330 -3.9571 -2.5324
C -0.2178 0.8448 2.0170
SMILES: O=C1[C@H](S)CC[C@H]1c1ccc([N+](=O)[O-])cc1

22
C9H10OS2
C 1.2304 1.8637 0.8428
H -4.2215 -1.6019 -0.9532
S -2.3088 -0.6608 0.2270
C -2.3035 -1.9542 -1.9726
H -2.6316 -2.5095 -2.8373
H 2.6766 0.4137 1.4989
C -3.1522 -1.4910 -1.0105
H -0.2936 -0.1025 2.0202
H 0.9669 -1.3258 1.9100
H 1.3120 -0.8867 -0.4441
C 0.4719 -0.3516 0.0128
C 1.6794 0.7517 1.7872
H -0.1183 -1.8870 -2.3427
O 0.5136 1.5946 -1.4651
H 1.9595 3.4254 -0.7278
C 0.6507 -0.3559 1.5335
H 0.3696 2.3814 1.2774
C -0.7876 -0.9260 -0.5384
C -0.9466 -1.6259 -1.7013
H 1.7156 1.0699 2.8262
C 0.7010 1.1176 -0.3783
S 2.5165 3.0607 0.4353
SMILES: O=C1[C@H](S)CC[C@H]1c1cccs1

22
C9H10OS2
C 0.4501 0.7069 1.4574
C 0.7290 2.1965 1.2191
C -0.4122 -3.4440 -0.7779
H 1.7913 -0.1397 -0.0055
C 0.7170 0.0483 0.0982
H -1.8592 2.5214 -1.3830
C 0.5585 -2.4251 -0.5714
H 0.6319 3.3069 -0.6977
O 0.3874 1.0196 -2.1207
C 0.4177 1.1550 -0.9253
H 1.6207 -2.5601 -0.7112
H 1.0692 0.2855 2.2458
C -1.6814 -3.0033 -0.5423
H 0.2818 2.8377 1.9765
H -0.5934 0.5615 1.7363
S -1.6217 2.6840 -0.0755
C 0.0115 -1.2352 -0.1801
C 0.1842 2.4624 -0.1821
H -0.1789 -4.4514 -1.0854
H -2.6033 -3.5545 -0.6181
S -1.7046 -1.3564 -0.0734
H 1.8044 2.3840 1.2162
SMILES: O=C1[C@@H](S)CC[C@H]1c1cccs1